**Conformers (computed, isolated molecules, atoms numbered as in the SMILES, hydrogens last, machine-learned potential, ±0.4 kJ/mol)**

CC(C)c1cnc(C(F)(F)F)cn1

conformer: shape | relative energy (kJ/mol)
1: C1-C2-C4-C5 -119°; N6-C7-C8-F9 59° | 0.00
2: C1-C2-C4-C5 74°; N6-C7-C8-F9 61° | 3.93

CC(C)c1cnc(C(N)=O)cn1

1: C1-C2-C4-C5 -119°; N6-C7-C8-N9 0°; C7-C8-N9-H21 180° | 0.00
2: C1-C2-C4-C5 -63°; N6-C7-C8-N9 0°; C7-C8-N9-H21 -180° | 4.36
3: C1-C2-C4-C5 119°; N6-C7-C8-N9 149°; C7-C8-N9-H21 -23° | 33.05

CC(C)c1cnc(C2CC2)cn1

1: C1-C2-C4-C5 119°; N6-C7-C8-C9 -33° | 0.00
2: C1-C2-C4-C5 -110°; N6-C7-C8-C9 -34° | 3.36
3: C1-C2-C4-C5 62°; N6-C7-C8-C9 145° | 12.66

CC(C)c1cnc(Cl)cn1

conformer: shape; relative energy (kJ/mol)
1: C1-C2-C4-C5 119°; 0.00
2: C1-C2-C4-C5 -62°; 4.57

CC(C)c1cnc(F)cn1

1: C1-C2-C4-C5 118°; 0.00
2: C1-C2-C4-C5 62°; 4.78

CC(C)c1cnc(O)cn1

conformer: shape | relative energy (kJ/mol)
1: C1-C2-C4-C5 -119°; N6-C7-O8-H19 0° | 0.00
2: C1-C2-C4-C5 63°; N6-C7-O8-H19 0° | 5.13
3: C1-C2-C4-C5 118°; N6-C7-O8-H19 -180° | 18.43
4: C1-C2-C4-C5 62°; N6-C7-O8-H19 180° | 23.09